Conformers of COc1ccc(CO/C=C/B(O)O)cc1 (computed, gas phase, atoms numbered as in the SMILES, hydrogens last, ±0.4 kJ/mol)

| conformer | shape | relative energy (kJ/mol) |
| --- | --- | --- |
| 1 | C1-O2-C3-C4 -1°; C5-C6-C7-O8 105°; C6-C7-O8-C9 177°; C7-O8-C9-C10 1°; C9-C10-B11-O12 180° | 0.0 |
| 2 | C1-O2-C3-C4 -1°; C5-C6-C7-O8 -144°; C6-C7-O8-C9 74°; C7-O8-C9-C10 -1°; C9-C10-B11-O12 -2° | 0.5 |
| 3 | C1-O2-C3-C4 1°; C5-C6-C7-O8 -87°; C6-C7-O8-C9 180°; C7-O8-C9-C10 1°; C9-C10-B11-O12 -179° | 10.7 |
| 4 | C1-O2-C3-C4 -1°; C5-C6-C7-O8 87°; C6-C7-O8-C9 -174°; C7-O8-C9-C10 -175°; C9-C10-B11-O12 -180° | 20.5 |